# Tautomers (computed, isolated molecules, 298.15 K, from a machine-learned potential, ±1.2 kJ/mol)

tautomer A: tautomer B; ΔH (A to B) (kJ/mol); ΔG (A to B) (kJ/mol)
- C#CCC(C)=S: C#CC=C(C)S; -22; -21
- C#CCC(C)=S: C#CCC(=C)S; 10; 10